**Conformers (calculated, isolated molecules, atoms numbered as in the SMILES, hydrogens last, ±0.4 kJ/mol)**

CC[C@H]1[C@H](NC(=O)c2cnn[nH]2)CNC[C@H]1OC(F)(F)F:

conformer: shape | ΔE (kJ/mol)
1: C1-C2-C3-C4 65°; C3-C4-N5-C6 81°; C4-N5-C6-O7 3°; N5-C6-C8-C9 0°; C15-C16-O17-C18 -105°; C2 on C3 axial; N5 on C4 axial; O17 on C16 equatorial | 0.0
2: C1-C2-C3-C4 71°; C3-C4-N5-C6 161°; C4-N5-C6-O7 6°; N5-C6-C8-C9 -1°; C15-C16-O17-C18 -119°; C2 on C3 axial; N5 on C4 axial; O17 on C16 equatorial | 14.0
3: C1-C2-C3-C4 -44°; C3-C4-N5-C6 136°; C4-N5-C6-O7 -2°; N5-C6-C8-C9 0°; C15-C16-O17-C18 -104°; C2 on C3 equatorial; N5 on C4 equatorial; O17 on C16 axial | 14.0
4: C1-C2-C3-C4 -44°; C3-C4-N5-C6 -56°; C4-N5-C6-O7 -1°; N5-C6-C8-C9 -1°; C15-C16-O17-C18 -71°; C2 on C3 equatorial; N5 on C4 equatorial; O17 on C16 axial | 18.1
5: C1-C2-C3-C4 168°; C3-C4-N5-C6 154°; C4-N5-C6-O7 -7°; N5-C6-C8-C9 -157°; C15-C16-O17-C18 -104°; C2 on C3 equatorial; N5 on C4 equatorial; O17 on C16 axial | 21.9

CC[C@H]1[C@H](NC(=O)c2cnn[nH]2)CNC[C@@H]1OC(F)(F)F:

1: C1-C2-C3-C4 166°; C3-C4-N5-C6 127°; C4-N5-C6-O7 -1°; N5-C6-C8-C9 3°; C15-C16-O17-C18 131°; C2 on C3 axial; N5 on C4 axial; O17 on C16 axial; hydrogen bond N5-H···O17 2.27 Å | 0.0
2: C1-C2-C3-C4 169°; C3-C4-N5-C6 155°; C4-N5-C6-O7 -7°; N5-C6-C8-C9 1°; C15-C16-O17-C18 104°; C2 on C3 axial; N5 on C4 axial; O17 on C16 axial; hydrogen bond N5-H···O17 2.14 Å | 0.1
3: C1-C2-C3-C4 -55°; C3-C4-N5-C6 -59°; C4-N5-C6-O7 -3°; N5-C6-C8-C9 -2°; C15-C16-O17-C18 103°; C2 on C3 equatorial; N5 on C4 equatorial; O17 on C16 equatorial | 4.7
4: C1-C2-C3-C4 171°; C3-C4-N5-C6 158°; C4-N5-C6-O7 -3°; N5-C6-C8-C9 -166°; C15-C16-O17-C18 117°; C2 on C3 axial; N5 on C4 axial; O17 on C16 axial; hydrogen bond N5-H···O17 2.07 Å | 16.6
5: C1-C2-C3-C4 66°; C3-C4-N5-C6 156°; C4-N5-C6-O7 -1°; N5-C6-C8-C9 167°; C15-C16-O17-C18 107°; C2 on C3 axial; N5 on C4 axial; O17 on C16 axial; hydrogen bond N5-H···O17 2.08 Å | 16.6

CC[C@H]1[C@@H](NC(=O)c2cnn[nH]2)CNC[C@@H]1OC(F)(F)F:

1: C1-C2-C3-C4 68°; C3-C4-N5-C6 -105°; C4-N5-C6-O7 6°; N5-C6-C8-C9 1°; C15-C16-O17-C18 103°; C2 on C3 equatorial; N5 on C4 axial; O17 on C16 equatorial | 0.0
2: C1-C2-C3-C4 148°; C3-C4-N5-C6 -105°; C4-N5-C6-O7 5°; N5-C6-C8-C9 -1°; C15-C16-O17-C18 103°; C2 on C3 equatorial; N5 on C4 axial; O17 on C16 equatorial | 7.9
3: C1-C2-C3-C4 -67°; C3-C4-N5-C6 -114°; C4-N5-C6-O7 10°; N5-C6-C8-C9 -1°; C15-C16-O17-C18 100°; C2 on C3 equatorial; N5 on C4 axial; O17 on C16 equatorial | 11.9

CC[C@@H]1[C@H](NC(=O)c2cnn[nH]2)CNC[C@@H]1OC(F)(F)F:

1: C1-C2-C3-C4 -56°; C3-C4-N5-C6 152°; C4-N5-C6-O7 -1°; N5-C6-C8-C9 2°; C15-C16-O17-C18 105°; C2 on C3 equatorial; N5 on C4 axial; O17 on C16 axial; hydrogen bond N5-H···O17 2.10 Å | 0.0
2: C1-C2-C3-C4 -166°; C3-C4-N5-C6 145°; C4-N5-C6-O7 -6°; N5-C6-C8-C9 1°; C15-C16-O17-C18 99°; C2 on C3 equatorial; N5 on C4 axial; O17 on C16 axial; hydrogen bond N5-H···O17 2.17 Å | 2.1
3: C1-C2-C3-C4 51°; C3-C4-N5-C6 123°; C4-N5-C6-O7 -3°; N5-C6-C8-C9 5°; C15-C16-O17-C18 102°; C2 on C3 equatorial; N5 on C4 axial; O17 on C16 axial; hydrogen bond N5-H···O17 2.28 Å | 15.8
4: C1-C2-C3-C4 -166°; C3-C4-N5-C6 146°; C4-N5-C6-O7 -7°; N5-C6-C8-C9 -163°; C15-C16-O17-C18 98°; C2 on C3 equatorial; N5 on C4 axial; O17 on C16 axial; hydrogen bond N5-H···O17 2.22 Å | 17.9

C(=N/c1ccnnc1)/c1nncc2nccnc12:

1: C1-N2-C3-C4 -61°; N2-C1-C9-N10 130° | 0.0
2: C1-N2-C3-C4 120°; N2-C1-C9-N10 -41° | 6.0
3: C1-N2-C3-C4 -119°; N2-C1-C9-N10 45° | 6.1
4: C1-N2-C3-C4 -77°; N2-C1-C9-N10 -29° | 8.9

CO[C@]1(NO)CNCC[C@@H]1C:

1: C1-O2-C3-N4 62°; O2-C3-N4-O5 -74°; C3-N4-O5-H16 -123°; O2 on C3 axial; N4 on C3 equatorial; C11 on C10 equatorial | 0.0
2: C1-O2-C3-N4 94°; O2-C3-N4-O5 -74°; C3-N4-O5-H16 120°; O2 on C3 axial; N4 on C3 equatorial; C11 on C10 equatorial | 9.2
3: C1-O2-C3-N4 -65°; O2-C3-N4-O5 -172°; C3-N4-O5-H16 -124°; O2 on C3 axial; N4 on C3 equatorial; C11 on C10 equatorial | 10.6
4: C1-O2-C3-N4 65°; O2-C3-N4-O5 40°; C3-N4-O5-H16 125°; O2 on C3 axial; N4 on C3 equatorial; C11 on C10 equatorial | 13.0
5: C1-O2-C3-N4 -68°; O2-C3-N4-O5 -49°; C3-N4-O5-H16 39°; O2 on C3 axial; N4 on C3 equatorial; C11 on C10 equatorial; hydrogen bond O5-H···O2 2.14 Å | 13.2